Acidities (computed, gas phase, 298.15 K, from a machine-learned potential, ±0.5 kcal/mol):

C#CCC=Cc1cccc(F)c1:

ion formed             atom  deprotonation enthalpy (kcal/mol)
[C-]#CCC=Cc1cccc(F)c1  C     374.0

OC(O)CC(F)F:

ion formed      atom  deprotonation enthalpy (kcal/mol)
[O-]C(O)CC(F)F  O     354.4

CC(C(=O)O)P(C)C:

ion formed          atom  deprotonation enthalpy (kcal/mol)
CC(C(=O)[O-])P(C)C  O     340.7
C[C-](C(=O)O)P(C)C  C     358.4

COc1cccc(S(=O)(=O)NC[N+](=O)[O-])c1:

ion formed                               atom  deprotonation enthalpy (kcal/mol)
COc1cccc(S(=O)(=O)[N-]C[N+](=O)[O-])c1   N     329.3
COc1cccc(S(=O)(=O)N[CH-][N+](=O)[O-])c1  C     335.9

CC1CCCC(C(F)(F)F)N1:

ion formed              atom  deprotonation enthalpy (kcal/mol)
CC1CCCC(C(F)(F)F)[N-]1  N     377.1